Effects of one substituent (calculated, isolated molecules, 298.15 K, ±1.9 kJ/mol)

Bond dissociation enthalpy

substituent,molecule,product,bond dissociation enthalpy (kJ/mol)
dimethylamino,COC(=O)CC(O)CN(C)C,COC(=O)[CH]C(O)CN(C)C + [H],397.3
aminomethyl,COC(=O)CC(O)CCN,COC(=O)[CH]C(O)CCN + [H],397.7
acetyl,COC(=O)CC(O)CC(C)=O,COC(=O)[CH]C(O)CC(C)=O + [H],398.8
acetoxy,COC(=O)CC(O)COC(C)=O,COC(=O)[CH]C(O)COC(C)=O + [H],399.2
benzyl,COC(=O)CC(O)CCc1ccccc1,COC(=O)[CH]C(O)CCc1ccccc1 + [H],400.7
amino,COC(=O)CC(O)CN,COC(=O)[CH]C(O)CN + [H],401.1
methyl,CCC(O)CC(=O)OC,CCC(O)[CH]C(=O)OC + [H],402.4
methoxy,COCC(O)CC(=O)OC,COCC(O)[CH]C(=O)OC + [H],403.1
isopropyl,COC(=O)CC(O)CC(C)C,COC(=O)[CH]C(O)CC(C)C + [H],403.5
ethyl,CCCC(O)CC(=O)OC,CCCC(O)[CH]C(=O)OC + [H],403.5
cyclopropyl,COC(=O)CC(O)CC1CC1,COC(=O)[CH]C(O)CC1CC1 + [H],403.5
cyano,COC(=O)CC(O)CC#N,COC(=O)[CH]C(O)CC#N + [H],403.8
phenyl,COC(=O)CC(O)Cc1ccccc1,COC(=O)[CH]C(O)Cc1ccccc1 + [H],403.9
bromo,COC(=O)CC(O)CBr,COC(=O)[CH]C(O)CBr + [H],403.9
carbamoyl,COC(=O)CC(O)CC(N)=O,COC(=O)[CH]C(O)CC(N)=O + [H],404.3
hydroxymethyl,COC(=O)CC(O)CCO,COC(=O)[CH]C(O)CCO + [H],404.4
nitrosooxy,COC(=O)CC(O)CON=O,COC(=O)[CH]C(O)CON=O + [H],405.3
tert-butyl,COC(=O)CC(O)CC(C)(C)C,COC(=O)[CH]C(O)CC(C)(C)C + [H],405.3
carboxy,COC(=O)CC(O)CC(=O)O,COC(=O)[CH]C(O)CC(=O)O + [H],405.6
fluoro,COC(=O)CC(O)CF,COC(=O)[CH]C(O)CF + [H],405.7

Deprotonation enthalpy

substituent,molecule,product,deprotonation enthalpy (kJ/mol)
nitro,O=C(CO)C[N+](=O)[O-],O=C(C[O-])C[N+](=O)[O-],1468.2
4-cyanophenyl,N#Cc1ccc(CC(=O)CO)cc1,N#Cc1ccc(CC(=O)C[O-])cc1,1477.1
2-hydroxyethyl,O=C(CO)CCCO,O=C(C[O-])CCCO,1478.4
cyano,N#CCC(=O)CO,N#CCC(=O)C[O-],1481.3
acetyl,CC(=O)CC(=O)CO,CC(=O)CC(=O)C[O-],1496.1
trifluoromethyl,O=C(CO)CC(F)(F)F,O=C(C[O-])CC(F)(F)F,1496.9
phenoxy,O=C(CO)COc1ccccc1,O=C(C[O-])COc1ccccc1,1504.5
mercapto,O=C(CO)CS,O=C(C[O-])CS,1505.4
chloro,O=C(CO)CCl,O=C(C[O-])CCl,1506.1
methylsulfinyl,CS(=O)CC(=O)CO,CS(=O)CC(=O)C[O-],1510.1
phenyl,O=C(CO)Cc1ccccc1,O=C(C[O-])Cc1ccccc1,1513.3
dimethylphosphino,CP(C)CC(=O)CO,CP(C)CC(=O)C[O-],1516.2
4-methylphenyl,Cc1ccc(CC(=O)CO)cc1,Cc1ccc(CC(=O)C[O-])cc1,1517.3
ethynyl,C#CCC(=O)CO,C#CCC(=O)C[O-],1519.3
vinyl,C=CCC(=O)CO,C=CCC(=O)C[O-],1526.8
methoxy,COCC(=O)CO,COCC(=O)C[O-],1530.8
dihydroxyboryl,O=C(CO)CB(O)O,O=C(C[O-])CB(O)O,1535.0
dimethylamino,CN(C)CC(=O)CO,CN(C)CC(=O)C[O-],1539.3
ethyl,CCCC(=O)CO,CCCC(=O)C[O-],1540.8
methyl,CCC(=O)CO,CCC(=O)C[O-],1542.5

substituent,molecule,product,deprotonation enthalpy (kJ/mol)
hydroxy,NC(=O)CCC(=O)O,NC(=O)[CH-]CC(=O)O,1473.6
acetamido,CC(=O)NC(=O)CCC(N)=O,CC(=O)NC(=O)C[CH-]C(N)=O,1478.8
carbamoyl,NC(=O)CCC(=O)C(N)=O,NC(=O)[CH-]CC(=O)C(N)=O,1482.6
4-(trifluoromethyl)phenyl,NC(=O)CCC(=O)c1ccc(C(F)(F)F)cc1,NC(=O)[CH-]CC(=O)c1ccc(C(F)(F)F)cc1,1487.4
silyl,NC(=O)CCC(=O)[SiH3],NC(=O)[CH-]CC(=O)[SiH3],1497.1
amino,NC(=O)CCC(N)=O,NC(=O)[CH-]CC(N)=O,1506.0
mercapto,NC(=O)CCC(=O)S,NC(=O)[CH-]CC(=O)S,1512.3
aminomethyl,NCC(=O)CCC(N)=O,NCC(=O)C[CH-]C(N)=O,1517.3
H,NC(=O)CCC=O,NC(=O)[CH-]CC=O,1525.8
cyclopropyl,NC(=O)CCC(=O)C1CC1,NC(=O)[CH-]CC(=O)C1CC1,1527.9
methyl,CC(=O)CCC(N)=O,CC(=O)C[CH-]C(N)=O,1528.5
dimethylamino,CN(C)C(=O)CCC(N)=O,CN(C)C(=O)C[CH-]C(N)=O,1530.4